## Conformers, computed (gas phase, atoms numbered as in the SMILES, hydrogens last, ±0.4 kJ/mol)

### CC(C)CS(=O)(=O)[C@]12CC[C@H](F)[C@@H]1[C@H](Br)CCCN2

conformer,shape,relative energy (kJ/mol)
1,C1-C2-C4-S5 -173°; C2-C4-S5-O6 37°; C4-S5-C8-C9 56°,0.00
2,C1-C2-C4-S5 -63°; C2-C4-S5-O6 171°; C4-S5-C8-C9 62°,9.94

### CC(C)CS(=O)(=O)[C@]12CC[C@H](F)[C@@H]1[C@@H](Br)CCCN2

conformer,shape,relative energy (kJ/mol)
1,C1-C2-C4-S5 154°; C2-C4-S5-O6 -69°; C4-S5-C8-C9 -81°,0.00
2,C1-C2-C4-S5 -168°; C2-C4-S5-O6 52°; C4-S5-C8-C9 36°; hydrogen bond N19-H···O7 2.11 Å,1.12
3,C1-C2-C4-S5 -72°; C2-C4-S5-O6 -53°; C4-S5-C8-C9 36°; hydrogen bond N19-H···O6 2.12 Å,1.26
4,C1-C2-C4-S5 -82°; C2-C4-S5-O6 65°; C4-S5-C8-C9 32°,2.24
5,C1-C2-C4-S5 -170°; C2-C4-S5-O6 178°; C4-S5-C8-C9 -88°,3.79